Conformers (computed, gas phase, atoms numbered as in the SMILES, hydrogens last, ±0.4 kJ/mol):

Clc1nnc(/C=C/[C@@H]2CC[C@@H]3CCC[C@H]32)[nH]1

conformer: shape, relative energy (kJ/mol)
1: N4-C5-C6-C7 180°; C6-C7-C8-C9 -123°, 0.00
2: N4-C5-C6-C7 -178°; C6-C7-C8-C9 123°, 2.34
3: N4-C5-C6-C7 0°; C6-C7-C8-C9 -123°, 2.79
4: N4-C5-C6-C7 179°; C6-C7-C8-C9 -10°, 4.79
5: N4-C5-C6-C7 0°; C6-C7-C8-C9 121°, 5.81

Clc1nnc(/C=C/[C@@H]2CC[C@H]3CCC[C@H]32)[nH]1

1: N4-C5-C6-C7 -179°; C6-C7-C8-C9 -122°, 0.00
2: N4-C5-C6-C7 0°; C6-C7-C8-C9 -123°, 3.26
3: N4-C5-C6-C7 179°; C6-C7-C8-C9 -4°, 3.53
4: N4-C5-C6-C7 -176°; C6-C7-C8-C9 132°, 4.57
5: N4-C5-C6-C7 0°; C6-C7-C8-C9 -3°, 6.63

Clc1nnc(/C=C/[C@@H]2SCCc3c2ccc2sncc32)o1

1: N4-C5-C6-C7 179°; C6-C7-C8-S9 113°, 0.00
2: N4-C5-C6-C7 4°; C6-C7-C8-S9 115°, 4.03
3: N4-C5-C6-C7 177°; C6-C7-C8-S9 129°, 10.42
4: N4-C5-C6-C7 -177°; C6-C7-C8-S9 2°, 12.82
5: N4-C5-C6-C7 179°; C6-C7-C8-S9 -112°, 13.13

Clc1nnc(CS[C@@]23NCC[C@H]2CNCS3)[nH]1

1: N4-C5-C6-S7 -124°; C5-C6-S7-C8 -89°; C6-S7-C8-N9 71°; S7 on C8 axial; N9 on C8 equatorial; C11 on C12 equatorial; hydrogen bond N17-H···N9 1.89 Å, 0.00
2: N4-C5-C6-S7 116°; C5-C6-S7-C8 104°; C6-S7-C8-N9 49°; S7 on C8 axial; N9 on C8 equatorial; C11 on C12 equatorial, 11.53
3: N4-C5-C6-S7 100°; C5-C6-S7-C8 -88°; C6-S7-C8-N9 59°; S7 on C8 axial; N9 on C8 equatorial; C11 on C12 equatorial; hydrogen bond N9-H···N4 2.19 Å, 12.51
4: N4-C5-C6-S7 113°; C5-C6-S7-C8 106°; C6-S7-C8-N9 60°; S7 on C8 axial; N9 on C8 equatorial; C11 on C12 equatorial, 16.21
5: N4-C5-C6-S7 94°; C5-C6-S7-C8 56°; C6-S7-C8-N9 39°; S7 on C8 axial; N9 on C8 equatorial; C11 on C12 equatorial; hydrogen bond N17-H···N9 2.24 Å, 17.74

Clc1nnc(SCSc2cccnc2)o1

1: N4-C5-S6-C7 -22°; C5-S6-C7-S8 -92°; S6-C7-S8-C9 69°; C7-S8-C9-C10 90°, 0.00
2: N4-C5-S6-C7 -146°; C5-S6-C7-S8 81°; S6-C7-S8-C9 -76°; C7-S8-C9-C10 95°, 2.69
3: N4-C5-S6-C7 -9°; C5-S6-C7-S8 -75°; S6-C7-S8-C9 -71°; C7-S8-C9-C10 95°, 5.18
4: N4-C5-S6-C7 9°; C5-S6-C7-S8 76°; S6-C7-S8-C9 69°; C7-S8-C9-C10 80°, 6.14
5: N4-C5-S6-C7 -1°; C5-S6-C7-S8 -172°; S6-C7-S8-C9 72°; C7-S8-C9-C10 73°, 7.72

Clc1nnnn1CC1CCCCC1

1: N5-N6-C7-C8 -97°; N6-C7-C8-C9 63°; C7 on C8 equatorial, 0.00
2: N5-N6-C7-C8 84°; N6-C7-C8-C9 -64°; C7 on C8 equatorial, 2.31
3: N5-N6-C7-C8 99°; N6-C7-C8-C9 170°, 24.84
4: N5-N6-C7-C8 99°; N6-C7-C8-C9 -56°, 25.55
5: N5-N6-C7-C8 82°; N6-C7-C8-C9 56°, 28.01